# Bonds broken and formed (computed, gas phase, 298.15 K, bond dissociation enthalpies in kcal/mol, machine-learned potential, ±0.6 kcal/mol)

COC(=O)c1ncc(-c2ccccc2)cn1 + hydrogen, [H][H] → c1ccc(-c2cncnc2)cc1 + methyl formate, COC=O; broken C-C in COC(=O)c1ncc(-c2ccccc2)cn1 98.1, H-H in hydrogen, [H][H] 104.1; formed C-H in c1ccc(-c2cncnc2)cc1 109.3, C-H in methyl formate, COC=O 99.4; ΔH 202.2 - 208.7 = -6.5 kcal/mol